## Acidities (computed, isolated molecules, 298.15 K, ±0.02 eV)

### CNC(=O)C(Cl)CN(C)C

ion formed: atom | deprotonation enthalpy (eV)
- C[N-]C(=O)C(Cl)CN(C)C: N | 15.250
- CNC(=O)[C-](Cl)CN(C)C: C | 15.738

### CNC(=O)C(F)CC(C)=O

- CNC(=O)C(F)[CH-]C(C)=O: C | 15.050
- [CH2-]C(=O)CC(F)C(=O)NC: C | 15.138
- C[N-]C(=O)C(F)CC(C)=O: N | 15.227
- CNC(=O)[C-](F)CC(C)=O: C | 15.962

### CNC(=O)CCC1CC1

- C[N-]C(=O)CCC1CC1: N | 15.604
- CNC(=O)[CH-]CC1CC1: C | 16.293

### COC(=O)C(CCO)C(=O)NCS(C)(=O)=O

- COC(=O)C(CCO)C(=O)[N-]CS(C)(=O)=O: N | 14.396
- COC(=O)[C-](CCO)C(=O)NCS(C)(=O)=O: C | 14.723
- [CH2-]S(=O)(=O)CNC(=O)C(CCO)C(=O)OC: C | 15.507
- COC(=O)C(CCO)C(=O)N[CH-]S(C)(=O)=O: C | 15.528